Computed geometry (gas phase, Å, at the energy minimum)

22
C10H8O3S
C 3.1649 0.3160 0.6377
C 2.2496 0.2721 -1.5879
H 4.3448 0.2556 -1.1612
H -3.7238 -1.3336 2.4390
H 2.3521 0.2444 -2.6632
C -1.5024 0.3207 -1.2341
S -3.0519 0.4293 1.0335
C -2.8684 -1.1966 1.7827
C -1.5142 0.3379 0.1054
H -1.9422 -1.2228 2.3530
O -0.1392 0.2612 -3.1644
C -0.2293 0.2911 -1.9496
H -2.4423 0.3246 -1.7664
C 0.8001 0.3314 0.3213
H 4.0233 0.3228 1.2941
H -2.8706 -1.9375 0.9863
C 1.8946 0.3428 1.1816
H 1.7299 0.3747 2.2485
O -4.1355 0.3371 0.0385
C 0.9526 0.2980 -1.0609
C 3.3465 0.2792 -0.7500
O -0.4386 0.3515 0.9161
SMILES: C[S@](=O)c1cc(=O)c2ccccc2o1